Enthalpies of homolysis (calculated, gas phase, 298.15 K, ±0.6 kcal/mol)

Nc1ccc2ccc(S)nc2c1

bond	radicals formed	enthalpy of homolysis (kcal/mol)
C-H	Nc1[c]c2nc(S)ccc2cc1 + hydrogen atom, [H]	115.8
C-H	Nc1ccc2c[c]c(S)nc2c1 + hydrogen atom, [H]	113.9
C-H	Nc1[c]cc2ccc(S)nc2c1 + hydrogen atom, [H]	113.5
C-H	Nc1c[c]c2ccc(S)nc2c1 + hydrogen atom, [H]	112.9
C-H	Nc1ccc2[c]cc(S)nc2c1 + hydrogen atom, [H]	112.4
C-N	amino radical, [NH2] + Sc1ccc2cc[c]cc2n1	105.2
N-H	[NH]c1ccc2ccc(S)nc2c1 + hydrogen atom, [H]	91.3
S-H	Nc1ccc2ccc([S])nc2c1 + hydrogen atom, [H]	86.8
C-S	Nc1ccc2cc[c]nc2c1 + sulfanyl radical, [SH]	84.5

Nc1ccc2ccc([N+](=O)[O-])cc2n1

bond	radicals formed	enthalpy of homolysis (kcal/mol)
C-H	Nc1ccc2ccc([N+](=O)[O-])[c]c2n1 + hydrogen atom, [H]	117.6
C-H	Nc1ccc2c[c]c([N+](=O)[O-])cc2n1 + hydrogen atom, [H]	116.0
C-H	Nc1ccc2[c]cc([N+](=O)[O-])cc2n1 + hydrogen atom, [H]	113.3
C-H	Nc1c[c]c2ccc([N+](=O)[O-])cc2n1 + hydrogen atom, [H]	113.0
C-H	Nc1[c]cc2ccc([N+](=O)[O-])cc2n1 + hydrogen atom, [H]	112.9
C-N	amino radical, [NH2] + O=[N+]([O-])c1ccc2cc[c]nc2c1	106.5
N-H	[NH]c1ccc2ccc([N+](=O)[O-])cc2n1 + hydrogen atom, [H]	97.5
C-N	Nc1ccc2cc[c]cc2n1 + O=[N+][O-]	73.4

Nc1ccc2ccc([N+](=O)[O-])nc2c1

bond	radicals formed	enthalpy of homolysis (kcal/mol)
C-H	Nc1[c]c2nc([N+](=O)[O-])ccc2cc1 + hydrogen atom, [H]	116.4
C-H	Nc1ccc2c[c]c([N+](=O)[O-])nc2c1 + hydrogen atom, [H]	115.5
C-H	Nc1[c]cc2ccc([N+](=O)[O-])nc2c1 + hydrogen atom, [H]	113.5
C-H	Nc1c[c]c2ccc([N+](=O)[O-])nc2c1 + hydrogen atom, [H]	113.3
C-H	Nc1ccc2[c]cc([N+](=O)[O-])nc2c1 + hydrogen atom, [H]	113.1
C-N	amino radical, [NH2] + O=[N+]([O-])c1ccc2cc[c]cc2n1	106.2
N-H	[NH]c1ccc2ccc([N+](=O)[O-])nc2c1 + hydrogen atom, [H]	92.5
C-N	Nc1ccc2cc[c]nc2c1 + O=[N+][O-]	66.0

O=C(O)c1ccc2ccc(Br)nc2c1

bond	radicals formed	enthalpy of homolysis (kcal/mol)
C-H	O=C(O)c1[c]c2nc(Br)ccc2cc1 + hydrogen atom, [H]	116.4
C-H	O=C(O)c1[c]cc2ccc(Br)nc2c1 + hydrogen atom, [H]	114.9
C-H	O=C(O)c1ccc2c[c]c(Br)nc2c1 + hydrogen atom, [H]	114.5
C-H	O=C(O)c1c[c]c2ccc(Br)nc2c1 + hydrogen atom, [H]	113.4
C-H	O=C(O)c1ccc2[c]cc(Br)nc2c1 + hydrogen atom, [H]	113.0
O-H	[O]C(=O)c1ccc2ccc(Br)nc2c1 + hydrogen atom, [H]	110.1
C-O	O=[C]c1ccc2ccc(Br)nc2c1 + hydroxyl radical, [OH]	109.7
C-C	O=[C]O + Brc1ccc2cc[c]cc2n1	106.4
C-Br	O=C(O)c1ccc2cc[c]nc2c1 + bromine atom, [Br]	77.1

O=C(O)c1ccc2ccc(C(=O)O)nc2c1

bond	radicals formed	enthalpy of homolysis (kcal/mol)
C-H	O=C(O)c1[c]c2nc(C(=O)O)ccc2cc1 + hydrogen atom, [H]	116.2
C-H	O=C(O)c1ccc2c[c]c(C(=O)O)nc2c1 + hydrogen atom, [H]	116.1
C-H	O=C(O)c1[c]cc2ccc(C(=O)O)nc2c1 + hydrogen atom, [H]	114.9
C-H	O=C(O)c1c[c]c2ccc(C(=O)O)nc2c1 + hydrogen atom, [H]	113.7
C-H	O=C(O)c1ccc2[c]cc(C(=O)O)nc2c1 + hydrogen atom, [H]	113.3
O-H	[O]C(=O)c1ccc2ccc(C(=O)O)cc2n1 + hydrogen atom, [H]	113.0
C-O	O=[C]c1ccc2ccc(C(=O)O)cc2n1 + hydroxyl radical, [OH]	112.8
O-H	[O]C(=O)c1ccc2ccc(C(=O)O)nc2c1 + hydrogen atom, [H]	110.5
C-O	O=[C]c1ccc2ccc(C(=O)O)nc2c1 + hydroxyl radical, [OH]	110.0
C-C	O=[C]O + O=C(O)c1ccc2cc[c]cc2n1	106.3
C-C	O=C(O)c1ccc2cc[c]nc2c1 + O=[C]O	101.4

O=C(O)c1ccc2ccc(C(F)(F)F)cc2n1

bond	radicals formed	enthalpy of homolysis (kcal/mol)
C-F	O=C(O)c1ccc2ccc([C](F)F)cc2n1 + fluorine atom, [F]	117.4
C-H	O=C(O)c1ccc2ccc(C(F)(F)F)[c]c2n1 + hydrogen atom, [H]	116.6
C-H	O=C(O)c1[c]cc2ccc(C(F)(F)F)cc2n1 + hydrogen atom, [H]	116.2
C-H	O=C(O)c1ccc2c[c]c(C(F)(F)F)cc2n1 + hydrogen atom, [H]	114.8
C-H	O=C(O)c1ccc2[c]cc(C(F)(F)F)cc2n1 + hydrogen atom, [H]	113.9
C-H	O=C(O)c1c[c]c2ccc(C(F)(F)F)cc2n1 + hydrogen atom, [H]	113.3
O-H	[O]C(=O)c1ccc2ccc(C(F)(F)F)cc2n1 + hydrogen atom, [H]	112.9
C-O	O=[C]c1ccc2ccc(C(F)(F)F)cc2n1 + hydroxyl radical, [OH]	112.7
C-C	O=C(O)c1ccc2cc[c]cc2n1 + F[C](F)F	109.7
C-C	O=[C]O + FC(F)(F)c1ccc2cc[c]nc2c1	101.2

O=C(O)c1ccc2ccc(C(F)(F)F)nc2c1

bond	radicals formed	enthalpy of homolysis (kcal/mol)
C-F	O=C(O)c1ccc2ccc([C](F)F)nc2c1 + fluorine atom, [F]	117.3
C-H	O=C(O)c1[c]c2nc(C(F)(F)F)ccc2cc1 + hydrogen atom, [H]	116.5
C-H	O=C(O)c1[c]cc2ccc(C(F)(F)F)nc2c1 + hydrogen atom, [H]	114.9
C-H	O=C(O)c1ccc2c[c]c(C(F)(F)F)nc2c1 + hydrogen atom, [H]	114.6
C-H	O=C(O)c1c[c]c2ccc(C(F)(F)F)nc2c1 + hydrogen atom, [H]	113.5
C-H	O=C(O)c1ccc2[c]cc(C(F)(F)F)nc2c1 + hydrogen atom, [H]	113.3
O-H	[O]C(=O)c1ccc2ccc(C(F)(F)F)nc2c1 + hydrogen atom, [H]	110.4
C-O	O=[C]c1ccc2ccc(C(F)(F)F)nc2c1 + hydroxyl radical, [OH]	109.9
C-C	O=[C]O + FC(F)(F)c1ccc2cc[c]cc2n1	106.2
C-C	O=C(O)c1ccc2cc[c]nc2c1 + F[C](F)F	102.5

O=C(O)c1ccc2ccc(CO)cc2n1

bond	radicals formed	enthalpy of homolysis (kcal/mol)
C-H	O=C(O)c1[c]cc2ccc(CO)cc2n1 + hydrogen atom, [H]	116.1
C-H	O=C(O)c1ccc2ccc(CO)[c]c2n1 + hydrogen atom, [H]	115.0
C-H	O=C(O)c1ccc2c[c]c(CO)cc2n1 + hydrogen atom, [H]	113.3
C-H	O=C(O)c1ccc2[c]cc(CO)cc2n1 + hydrogen atom, [H]	113.3
C-H	O=C(O)c1c[c]c2ccc(CO)cc2n1 + hydrogen atom, [H]	113.1
O-H	[O]C(=O)c1ccc2ccc(CO)cc2n1 + hydrogen atom, [H]	112.8
C-O	O=[C]c1ccc2ccc(CO)cc2n1 + hydroxyl radical, [OH]	112.8
O-H	[O]Cc1ccc2ccc(C(=O)O)nc2c1 + hydrogen atom, [H]	105.6
C-C	O=[C]O + OCc1ccc2cc[c]nc2c1	101.7
C-C	O=C(O)c1ccc2cc[c]cc2n1 + [CH2]O	99.9
C-H	O=C(O)c1ccc2ccc([CH]O)cc2n1 + hydrogen atom, [H]	81.9
C-O	[CH2]c1ccc2ccc(C(=O)O)nc2c1 + hydroxyl radical, [OH]	80.7